# Calculated electron affinities of radicals (isolated molecules, 298.15 K, from a machine-learned potential, ±0.6 kcal/mol)

| radical | anion | electron affinity (kcal/mol) |
| --- | --- | --- |
| [NH]CCOC(=O)c1ccccc1 | [NH-]CCOC(=O)c1ccccc1 | 25.5 |
| [NH]CCOC(=O)c1cccc(S)c1 | [NH-]CCOC(=O)c1cccc(S)c1 | 27.0 |
| NCCOC(=O)c1cccc([S])c1 | NCCOC(=O)c1cccc([S-])c1 | 60.9 |